Reaction enthalpies from bond strengths, calculated (gas phase, 298.15 K, bond dissociation enthalpies in kcal/mol, from a machine-learned potential, ±0.6 kcal/mol):

COC(=O)c1cccc(C(=O)CC(C)=O)c1 + N (ammonia) -> CC(=O)CC(N)=O + COC(=O)c1ccccc1 (methoxycarbonylbenzene): ΔH -7.8 kcal/mol
  broken: C-C in COC(=O)c1cccc(C(=O)CC(C)=O)c1 99.0, N-H in N (ammonia) 107.2
  formed: C-N in CC(=O)CC(N)=O 101.1, C-H in COC(=O)c1ccccc1 (methoxycarbonylbenzene) 112.9

CC(C)CC(=O)Cc1ccc(F)cc1 + ClCl (chlorine) -> O=C(Cl)Cc1ccc(F)cc1 + CC(C)CCl: ΔH -26.6 kcal/mol
  broken: C-C in CC(C)CC(=O)Cc1ccc(F)cc1 85.3, Cl-Cl in ClCl (chlorine) 57.8
  formed: C-Cl in O=C(Cl)Cc1ccc(F)cc1 84.2, C-Cl in CC(C)CCl 85.5